**Tautomers (computed, isolated molecules, 298.15 K, ±2 kJ/mol)**

tautomer A,tautomer B,ΔH (A to B) (kJ/mol),ΔG (A to B) (kJ/mol)
COC(O)=CCOS(C)(=O)=O,COC(=O)CCOS(C)(=O)=O,-96,-96
C=C(O)Oc1ccc(CC)nn1,CCc1ccc(OC(C)=O)nn1,-85,-90
OC#Cc1ccc(Cl)cc1,O=C=Cc1ccc(Cl)cc1,-128,-123
OCCCC=C(O)OO,O=C(CCCCO)OO,-98,-96
C#CCN=C(O)CCN,C#CCNC(=O)CCN,-49,-53
C#CCNC(O)=CCN,C#CCNC(=O)CCN,-87,-90
OCc1cc(=C2CC2)oc1=C(O)O,O=C(O)c1oc(C2CC2)cc1CO,-181,-181
O=C(O)C1OC(=C2CC2)C=C1CO,O=C(O)c1oc(C2CC2)cc1CO,-108,-108